## Calculated vibrations of CC(=O)c1c(N)cc(SCNN)c(S(C)(=O)=O)c1CF, C11H16FN3O3S2 (isolated molecules, harmonic)

Frequencies (harmonic, cm-1): 33, 43, 49, 72, 74, 87, 114, 134, 144, 150, 183, 196, 213, 223, 231, 249, 260, 265, 282, 297, 301, 325, 354, 359, 376, 378, 435, 474, 484, 503, 515, 530, 546, 559, 579, 593, 623, 657, 671, 681, 733, 760, 790, 804, 884, 904, 908, 974, 976, 980, 995, 1018, 1030, 1049, 1067, 1105, 1110, 1130, 1175, 1180, 1207, 1280, 1289, 1291, 1299, 1309, 1330, 1335, 1345, 1371, 1397, 1411, 1434, 1453, 1457, 1468, 1472, 1479, 1481, 1500, 1525, 1583, 1609, 1656, 1679, 1744, 3050, 3053, 3056, 3103, 3121, 3134, 3160, 3175, 3176, 3178, 3180, 3413, 3533, 3560, 3570, 3693
Zero-point energy: 7.586 eV
Entropy at 298.15 K (vibrations below 60 cm^-1 counted as 60): 627.7 J/(mol K)
Rotational constants (GHz): 0.355, 0.257, 0.167